Effects of one substituent (calculated, gas phase, 298.15 K, ±0.5 kcal/mol)

Bond dissociation enthalpy:

substituent	molecule	product	bond dissociation enthalpy (kcal/mol)
2-hydroxyethyl	C#CCCCCCCO	C#CC[CH]CCCCO + [H]	100.2
H	C#CCCCC	C#CC[CH]CC + [H]	99.9
hydroxy	C#CCCCCO	C#CC[CH]CCO + [H]	99.1
fluoromethyl	C#CCCCCCF	C#CC[CH]CCCF + [H]	100.1
carboxy	C#CCCCCC(=O)O	C#CC[CH]CCC(=O)O + [H]	100.4
isopropyl	C#CCCCCC(C)C	C#CC[CH]CCC(C)C + [H]	99.9
methylthio	C#CCCCCSC	C#CC[CH]CCSC + [H]	100.8
isopropenyl	C#CCCCCC(=C)C	C#CC[CH]CCC(=C)C + [H]	100.0

Hydrolysis of the C(=O)-N bond with O:

substituent	molecule	product	reaction enthalpy (kcal/mol)
tert-butyl	CC(C)(C)c1cccc(C(=O)NCCO)c1	CC(C)(C)c1cccc(C(=O)O)c1 + NCCO	5.4
methylthio	CSc1cccc(C(=O)NCCO)c1	CSc1cccc(C(=O)O)c1 + NCCO	5.5
bromo	O=C(NCCO)c1cccc(Br)c1	NCCO + O=C(O)c1cccc(Br)c1	5.2
amino	Nc1cccc(C(=O)NCCO)c1	NCCO + Nc1cccc(C(=O)O)c1	5.5
phenyl	O=C(NCCO)c1cccc(-c2ccccc2)c1	NCCO + O=C(O)c1cccc(-c2ccccc2)c1	5.3
aminomethyl	NCc1cccc(C(=O)NCCO)c1	NCCO + NCc1cccc(C(=O)O)c1	5.6
hydroxymethyl	O=C(NCCO)c1cccc(CO)c1	NCCO + O=C(O)c1cccc(CO)c1	5.3
hydroxy	O=C(NCCO)c1cccc(O)c1	NCCO + O=C(O)c1cccc(O)c1	5.6

Proton affinity:

substituent	molecule	product	proton affinity (kcal/mol)
hydroxymethyl	C#CCOC(=O)C(N)CO	C#CCOC(=[OH+])C(N)CO	210.4
mercapto	C#CCOC(=O)C(N)S	C#CCOC(=[OH+])C(N)S	202.7
cyclopropyl	C#CCOC(=O)C(N)C1CC1	C#CCOC(=[OH+])C(N)C1CC1	204.1
ethyl	C#CCOC(=O)C(N)CC	C#CCOC(=[OH+])C(N)CC	211.4
acetoxy	C#CCOC(=O)C(N)OC(C)=O	C#CCOC(=[OH+])C(N)OC(C)=O	207.0
trifluoromethyl	C#CCOC(=O)C(N)C(F)(F)F	C#CCOC(=[OH+])C(N)C(F)(F)F	198.7
phenyl	C#CCOC(=O)C(N)c1ccccc1	C#CCOC(=[OH+])C(N)c1ccccc1	212.8
isopropyl	C#CCOC(=O)C(N)C(C)C	C#CCOC(=[OH+])C(N)C(C)C	212.5